Bond dissociation enthalpies (computed, gas phase, 298.15 K, machine-learned potential, ±0.02 eV)

C=CCC=CNCC=C:

bond: radicals formed; bond dissociation enthalpy (eV)
C-H: [CH]=CCNC=CCC=C + [H]; 4.829
C-H: [CH]=CCC=CNCC=C + [H]; 4.818
C-H: C=CC[C]=CNCC=C + [H]; 4.776
C-H: C=[C]CNC=CCC=C + [H]; 4.734
C-H: C=[C]CC=CNCC=C + [H]; 4.696
C-H: C=CCC=[C]NCC=C + [H]; 4.653
C-N: [CH]=CCC=C + C=CC[NH]; 4.321
C-C: [CH2]NC=CCC=C + [CH]=C; 3.967
C-C: [CH2]C=C + [CH]=CNCC=C; 3.754
N-H: C=CCC=C[N]CC=C + [H]; 3.646
C-C: [CH]=C + [CH2]C=CNCC=C; 3.582
C-H: C=C[CH]NC=CCC=C + [H]; 3.362
C-H: C=C[CH]C=CNCC=C + [H]; 3.313
C-N: C=CCC=C[NH] + [CH2]C=C; 2.379

CSC=CCCN:

C-H: CSC=[C]CCN + [H]; 4.666
C-H: CS[C]=CCCN + [H]; 4.482
C-C: [CH]=CSC + [CH2]CN; 4.452
N-H: CSC=CCC[NH] + [H]; 4.366
C-H: [CH2]SC=CCCN + [H]; 4.073
C-H: CSC=CC[CH]N + [H]; 4.008
C-N: [CH2]CC=CSC + [NH2]; 3.769
C-S: C[S] + [CH]=CCCN; 3.719
C-H: CSC=C[CH]CN + [H]; 3.665
C-S: [CH3] + NCCC=C[S]; 2.891
C-C: [CH2]C=CSC + [CH2]N; 2.846

C=CC(C=O)C(F)F:

C-F: C=CC([CH]F)C=O + [F]; 5.223
C-H: [CH]=CC(C=O)C(F)F + [H]; 4.824
C-H: C=[C]C(C=O)C(F)F + [H]; 4.719
C-H: C=CC(C=O)[C](F)F + [H]; 4.423
C-C: [CH]=C + O=C[CH]C(F)F; 4.046
C-H: C=CC([C]=O)C(F)F + [H]; 3.901
C-H: C=C[C](C=O)C(F)F + [H]; 3.533
C-C: C=C[CH]C=O + F[CH]F; 3.125
C-C: C=C[CH]C(F)F + [CH]=O; 2.915

CSCOCC(C)=O:

C-H: [CH2]C(=O)COCSC + [H]; 4.151
C-H: [CH2]SCOCC(C)=O + [H]; 4.106
C-H: CS[CH]OCC(C)=O + [H]; 4.071
C-H: CSCO[CH]C(C)=O + [H]; 3.695
C-C: CSCOC[C]=O + [CH3]; 3.659
C-C: [CH2]OCSC + C[C]=O; 3.448
C-O: [CH2]SC + CC(=O)C[O]; 3.404
C-O: CSC[O] + [CH2]C(C)=O; 3.365
C-S: [CH3] + CC(=O)COC[S]; 3.224
C-S: C[S] + [CH2]OCC(C)=O; 3.105

CC(=O)ON=CCl:

C-H: CC(=O)ON=[C]Cl + [H]; 4.628
C-H: [CH2]C(=O)ON=CCl + [H]; 4.273
C-C: [CH3] + O=[C]ON=CCl; 4.056
C-Cl: [CH]=NOC(C)=O + [Cl]; 3.856
C-O: C[C]=O + [O]N=CCl; 3.215
N-O: CC([O])=O + [N]=CCl; 2.214